## Deprotonation enthalpies (calculated, gas phase, 298.15 K, machine-learned potential, ±0.5 kcal/mol)

### CN(C)C1OC1S

ion formed,atom,deprotonation enthalpy (kcal/mol)
CN(C)C1OC1[S-],S,343.8

### CN(C)C1OC1S(C)(=O)=O

ion formed,atom,deprotonation enthalpy (kcal/mol)
[CH2-]S(=O)(=O)C1OC1N(C)C,C,362.2
CN(C)C1O[C-]1S(C)(=O)=O,C,364.2

### COC(=O)C1OC1B(O)O

ion formed,atom,deprotonation enthalpy (kcal/mol)
COC(=O)C1OC1B([O-])O,O,351.6
COC(=O)[C-]1OC1B(O)O,C,375.4

### COC(=O)C1OC1C

ion formed,atom,deprotonation enthalpy (kcal/mol)
COC(=O)[C-]1OC1C,C,380.9

### COC(=O)C1OC1c1ccc(C#N)cc1

ion formed,atom,deprotonation enthalpy (kcal/mol)
COC(=O)[C-]1OC1c1ccc(C#N)cc1,C,366.2